**Tautomeric equilibria (computed, isolated molecules, 298.15 K, from a machine-learned potential, ±1.9 kJ/mol)**

tautomer A: tautomer B, ΔH (A to B) (kJ/mol), ΔG (A to B) (kJ/mol)
C=C(O)C1=C(O)OCC1[SiH3]: CC(=O)C1C(=O)OCC1[SiH3], -120, -119
CC(O)=C1C(=O)OCC1[SiH3]: CC(=O)C1C(=O)OCC1[SiH3], -1, -1
CC(=O)C1=C(O)OCC1[SiH3]: CC(=O)C1C(=O)OCC1[SiH3], -39, -37
C=C(O)C1C(=O)OCC1[SiH3]: CC(=O)C1C(=O)OCC1[SiH3], -46, -48
C=C(O)C1COC(=O)C1CF: CC(=O)C1COC(=O)C1CF, -43, -45
CC(=O)C1COC(O)=C1CF: CC(=O)C1COC(=O)C1CF, -91, -90
CC(O)=C1COC(O)=C1CF: CC(=O)C1COC(=O)C1CF, -112, -112
C=C(O)C1COC(O)=C1CF: CC(=O)C1COC(=O)C1CF, -137, -137
C=C(O)C1COC(O)=C1F: CC(=O)C1COC(=O)C1F, -159, -160
CC(O)=C1COC(O)=C1F: CC(=O)C1COC(=O)C1F, -135, -133
CC(=O)C1COC(O)=C1F: CC(=O)C1COC(=O)C1F, -111, -108
CC(O)=C1COC(=O)C1F: CC(=O)C1COC(=O)C1F, -37, -38